Calculated conformers (isolated molecules, atoms numbered as in the SMILES, hydrogens last, from a machine-learned potential, ±0.4 kJ/mol):

**c1ccc2cc(Cc3nccc4c[nH]nc34)ccc2c1**

conformer: shape | energy above the lowest (kJ/mol)
1: C5-C6-C7-C8 -106°; C6-C7-C8-N9 -96° | 0.0
2: C5-C6-C7-C8 -111°; C6-C7-C8-N9 -96° | 0.1
3: C5-C6-C7-C8 -89°; C6-C7-C8-N9 93° | 1.5
4: C5-C6-C7-C8 -93°; C6-C7-C8-N9 91° | 1.6

**c1ccc2cc(/N=N/[C@H]3CCC[C@@H]4CCCC[C@H]4CC3)ccc2c1**

1: C5-C6-N7-N8 -179°; N7-N8-C9-C10 112°; C12 on C13 equatorial; C19 on C18 equatorial | 0.0
2: C5-C6-N7-N8 18°; N7-N8-C9-C10 114°; C12 on C13 equatorial; C19 on C18 equatorial | 4.6
3: C5-C6-N7-N8 -176°; N7-N8-C9-C10 -91°; C12 on C13 equatorial; C19 on C18 equatorial | 5.9
4: C5-C6-N7-N8 174°; N7-N8-C9-C10 -18°; C12 on C13 equatorial; C19 on C18 equatorial | 6.9
5: C5-C6-N7-N8 -10°; N7-N8-C9-C10 -96°; C12 on C13 equatorial; C19 on C18 equatorial | 10.4

**c1ccc2cc(/N=N/[C@H]3CCC[C@@H]4CCCC[C@@H]4CC3)ccc2c1**

1: C5-C6-N7-N8 -180°; N7-N8-C9-C10 130°; C12 on C13 axial; C19 on C18 equatorial | 0.0
2: C5-C6-N7-N8 175°; N7-N8-C9-C10 123°; C12 on C13 axial; C19 on C18 equatorial | 0.1
3: C5-C6-N7-N8 17°; N7-N8-C9-C10 131°; C12 on C13 axial; C19 on C18 equatorial | 4.6
4: C5-C6-N7-N8 -179°; N7-N8-C9-C10 -28°; C12 on C13 axial; C19 on C18 equatorial | 6.0
5: C5-C6-N7-N8 -175°; N7-N8-C9-C10 -106°; C12 on C13 axial; C19 on C18 equatorial | 6.3